**Computed binding of pairs of molecules (gas phase, best geometry found, against the relaxed molecules far apart, from a machine-learned potential, ±0.1 kcal/mol)**

pair: interaction energy (kcal/mol), closest contact
C=C[C@@H]1C=N1 with CC (ethane): -1.7, H···H 2.51 Å
c1cc[nH+]cc1 (pyridinium) with CC (ethane): -5.2, H···H 2.04 Å